**Enthalpies of isomers, calculated (isolated molecules, 298.15 K)**

C15H24N4O (±0.013 eV)

isomer: enthalpy above the lowest of these (eV)
CN(c1ccnc(N)c1)[C@H]1C[C@H]2CCC[C@@H](CO)[C@@H]2N1: 0.000
CN(c1ccnc(N)c1)[C@H]1C[C@H]2CCC[C@H](CO)[C@H]2N1: 0.121
CN(c1ccnc(N)c1)[C@H]1C[C@@H]2CCC[C@H](CO)[C@H]2N1: 0.010
CN(c1ccnc(N)c1)[C@H]1C[C@H]2CCC[C@H](CO)[C@@H]2N1: 0.131

C8H12O2 (±0.009 eV)

CC(=O)C/C=C(\C)[C@H]1CO1: 0.029
CC(=O)C/C=C(/C)[C@H]1CO1: 0.000

C12H14N2O (±0.011 eV)

COc1ccc(CN(C)/C=C/C#N)cc1: 0.000
COc1ccc(CN(C)/C=C\C#N)cc1: 0.063

C8H10N2O2 (±0.02 eV)

CO[C@](N)(C#N)Cc1ccco1: 0.000
C#CCC[C@](N)(C#N)OC(C)=O: 0.283
COC[C@](N)(C#N)c1ccco1: 0.262
CC#C[C@](N)(C#N)COC(C)=O: 0.398

C11H21NO2 (±0.01 eV)

CC(C)[C@]1(CCO)CCC[C@@H]1C(N)=O: 0.000
CC(C)[C@]1(CCO)CCC[C@H]1C(N)=O: 0.021

C7H15BClNO3 (±0.01 eV)

CO[C@H]1[C@H](C)C[C@H](B(O)O)N1CCl: 0.309
CO[C@H]1[C@@H](C)C[C@@H](B(O)O)N1CCl: 0.082
CO[C@H]1[C@H](C)C[C@@H](B(O)O)N1CCl: 0.000
CO[C@H]1[C@@H](C)C[C@H](B(O)O)N1CCl: 0.289

C11H19NSi (±0.02 eV)

C[Si](C)(C)[C@H]1C=CCC[C@@H]1CC#N: 0.574
CC(C)c1ncccc1[Si](C)(C)C: 0.000
CC(C)c1cncc([Si](C)(C)C)c1: 0.056
C=C[C@H](C#N)C[C@@H](C=C)[Si](C)(C)C: 1.508

C14H12ClN (±0.011 eV)

Clc1ccc(/C=N/Cc2ccccc2)cc1: 0.000
Clc1ccc(/C=N\Cc2ccccc2)cc1: 0.228